Relaxed molecules: computed positions (Å); atoms in the order of the SMILES, hydrogens last

CC#C/N=C\C=C\COC

atom x y z
C1 2.399 3.011 -1.846
C2 1.254 2.170 -2.177
C3 0.306 1.466 -2.436
N4 -0.751 0.744 -2.857
C5 -1.290 -0.117 -2.065
C6 -0.883 -0.426 -0.707
C7 -1.533 -1.353 0.007
C8 -1.191 -1.740 1.403
O9 -0.099 -0.992 1.867
C10 0.241 -1.345 3.189
H11 2.134 4.065 -1.919
H12 2.753 2.820 -0.834
H13 3.222 2.826 -2.534
H14 -2.139 -0.665 -2.467
H15 -0.045 0.110 -0.283
H16 -2.371 -1.882 -0.435
H17 -0.960 -2.815 1.438
H18 -2.064 -1.585 2.051
H19 -0.591 -1.156 3.873
H20 1.090 -0.734 3.478
H21 0.517 -2.402 3.255

O=[N+]([O-])c1ccc(/C=C(\O)CC2CCC2)cc1

atom x y z
O1 -2.587 3.942 4.370
N2 -3.177 3.387 3.454
O3 -4.393 3.326 3.346
C4 -2.369 2.747 2.413
C5 -3.008 2.131 1.351
C6 -2.237 1.524 0.369
C7 -0.837 1.516 0.449
C8 0.002 0.866 -0.561
C9 -0.256 -0.313 -1.155
O10 -1.336 -1.094 -0.885
C11 0.652 -0.966 -2.145
C12 1.300 -2.215 -1.573
C13 2.324 -2.056 -0.427
C14 3.133 -3.208 -1.062
C15 2.401 -2.922 -2.392
C16 -0.231 2.175 1.528
C17 -0.984 2.789 2.513
H18 -4.085 2.147 1.295
H19 -2.729 1.094 -0.492
H20 0.942 1.339 -0.807
H21 -1.816 -0.728 -0.134
H22 0.069 -1.226 -3.033
H23 1.421 -0.253 -2.445
H24 0.531 -2.932 -1.285
H25 2.854 -1.107 -0.518
H26 1.973 -2.171 0.596
H27 4.217 -3.138 -1.051
H28 2.833 -4.171 -0.651
H29 2.114 -3.765 -3.017
H30 2.955 -2.201 -2.995
H31 0.849 2.190 1.595
H32 -0.526 3.291 3.351

O=C(Cc1ccc([N+](=O)[O-])cc1)OP(=O)(O)O

atom x y z
O1 0.175 2.090 -2.274
C2 0.827 1.308 -1.631
C3 0.897 -0.174 -1.881
C4 0.152 -0.906 -0.791
C5 0.827 -1.369 0.338
C6 0.137 -2.007 1.360
C7 -1.233 -2.165 1.232
N8 -1.973 -2.832 2.312
O9 -3.182 -2.943 2.183
O10 -1.332 -3.233 3.272
C11 -1.933 -1.715 0.124
C12 -1.228 -1.082 -0.889
O13 1.579 1.663 -0.561
P14 1.455 3.123 0.162
O15 2.514 3.303 1.126
O16 -0.015 3.086 0.738
O17 1.382 4.139 -1.014
H18 1.943 -0.474 -1.890
H19 0.453 -0.364 -2.855
H20 1.894 -1.224 0.422
H21 0.639 -2.376 2.241
H22 -3.000 -1.862 0.070
H23 -1.753 -0.719 -1.761
H24 -0.017 2.918 1.685
H25 0.793 3.810 -1.715

COC(Cc1ccncc1)(OC)C(C)C

atom x y z
C1 2.668 1.965 0.246
O2 1.672 1.607 -0.695
C3 0.581 0.853 -0.198
C4 1.102 -0.421 0.479
C5 0.075 -1.424 0.930
C6 -0.848 -1.139 1.934
C7 -1.767 -2.112 2.304
N8 -1.829 -3.333 1.761
C9 -0.930 -3.606 0.815
C10 0.029 -2.700 0.375
O11 -0.084 1.567 0.824
C12 -0.582 2.842 0.453
C13 -0.302 0.645 -1.441
C14 0.378 -0.239 -2.481
C15 -1.709 0.134 -1.140
H16 2.226 2.340 1.171
H17 3.255 2.753 -0.217
H18 3.327 1.126 0.477
H19 1.667 -0.096 1.354
H20 1.802 -0.898 -0.206
H21 -0.860 -0.169 2.406
H22 -2.495 -1.902 3.078
H23 -0.978 -4.597 0.384
H24 0.728 -2.991 -0.398
H25 -1.472 2.762 -0.173
H26 0.174 3.424 -0.074
H27 -0.847 3.344 1.379
H28 -0.387 1.644 -1.874
H29 1.380 0.119 -2.711
H30 -0.205 -0.242 -3.401
H31 0.443 -1.271 -2.136
H32 -1.712 -0.933 -0.927
H33 -2.343 0.299 -2.011
H34 -2.158 0.642 -0.288

Nc1ccc(C[C@H](O)[C@H](O)OC(F)(F)F)cc1

atom x y z
N1 -0.167 -3.896 -2.236
C2 -0.514 -2.733 -1.548
C3 -0.162 -1.477 -2.044
C4 -0.461 -0.326 -1.327
C5 -1.113 -0.388 -0.097
C6 -1.387 0.852 0.709
C7 -0.343 1.081 1.795
O8 -0.647 2.209 2.603
C9 1.078 1.235 1.270
O10 1.969 1.482 2.290
O11 1.001 2.351 0.347
C12 2.063 2.588 -0.439
F13 3.088 3.130 0.211
F14 1.683 3.439 -1.385
F15 2.514 1.481 -1.036
C16 -1.460 -1.647 0.393
C17 -1.170 -2.804 -0.316
H18 -0.762 -4.684 -2.043
H19 -0.040 -3.769 -3.226
H20 0.351 -1.402 -2.995
H21 -0.179 0.636 -1.734
H22 -1.415 1.726 0.056
H23 -2.355 0.778 1.205
H24 -0.326 0.230 2.476
H25 -0.763 2.963 2.016
H26 1.417 0.358 0.726
H27 1.525 2.081 2.903
H28 -1.977 -1.727 1.341
H29 -1.450 -3.769 0.084

C=C(C)c1cccc(N(C)C)c1

atom x y z
C1 -2.517 -1.136 1.666
C2 -2.235 -1.272 0.364
C3 -2.972 -2.269 -0.485
C4 -1.202 -0.441 -0.298
C5 -1.337 -0.069 -1.637
C6 -0.360 0.723 -2.226
C7 0.751 1.148 -1.515
C8 0.908 0.788 -0.165
N9 1.998 1.235 0.576
C10 3.141 1.741 -0.154
C11 2.302 0.538 1.807
C12 -0.074 -0.028 0.414
H13 -2.030 -0.390 2.277
H14 -3.264 -1.759 2.138
H15 -2.276 -2.918 -1.017
H16 -3.588 -1.772 -1.235
H17 -3.628 -2.883 0.130
H18 -2.195 -0.382 -2.212
H19 -0.460 1.013 -3.263
H20 1.492 1.750 -2.014
H21 3.573 0.998 -0.836
H22 2.868 2.620 -0.733
H23 3.903 2.043 0.560
H24 3.178 0.996 2.259
H25 2.506 -0.529 1.652
H26 1.482 0.630 2.515
H27 0.036 -0.373 1.429

C#C[C@](N)(C#N)CC(C)(C)C

atom x y z
C1 -0.962 1.014 -2.950
C2 -0.360 1.154 -1.918
C3 0.393 1.414 -0.682
N4 0.268 2.850 -0.396
C5 1.819 1.067 -0.918
N6 2.951 0.890 -1.081
C7 -0.179 0.684 0.552
C8 -0.200 -0.850 0.671
C9 1.200 -1.460 0.704
C10 -1.016 -1.512 -0.439
C11 -0.881 -1.140 2.011
H12 -1.500 0.869 -3.854
H13 0.579 3.386 -1.198
H14 0.873 3.090 0.382
H15 -1.200 1.061 0.638
H16 0.376 1.078 1.409
H17 1.129 -2.515 0.972
H18 1.703 -1.396 -0.258
H19 1.831 -0.967 1.447
H20 -1.134 -2.572 -0.216
H21 -2.009 -1.068 -0.518
H22 -0.528 -1.426 -1.407
H23 -0.321 -0.702 2.839
H24 -1.895 -0.735 2.033
H25 -0.942 -2.216 2.178